## Geometry (calculated, gas phase, Å, at the energy minimum)

### NC(=O)/C(=N\O)[C@]12CCC[C@@H]1CCS2, C9H14N2O2S

Rotational constants (GHz): 0.811, 0.590, 0.536

28
C9H14N2O2S
N 2.980 -0.627 0.319
C 2.052 -1.316 -0.373
O 2.286 -2.432 -0.838
C 0.705 -0.675 -0.553
N -0.090 -1.010 -1.513
O 0.277 -1.999 -2.374
C 0.204 0.367 0.432
C 0.065 -0.260 1.821
C -1.255 -1.063 1.681
C -2.103 -0.354 0.582
C -1.237 0.847 0.214
C -1.307 1.643 -1.081
C 0.080 2.317 -1.258
S 1.107 1.936 0.219
H 2.870 0.369 0.429
H 3.905 -1.021 0.331
H 1.084 -2.422 -2.002
H 0.907 -0.886 2.110
H -0.035 0.537 2.558
H -1.034 -2.086 1.378
H -1.776 -1.118 2.635
H -3.075 -0.041 0.960
H -2.263 -1.006 -0.271
H -1.364 1.573 1.024
H -1.506 0.995 -1.930
H -2.090 2.397 -1.027
H 0.589 1.933 -2.139
H 0.026 3.400 -1.332

### c1nnoc1NC[C@H]1CCN[C@H]2CCCCO[C@H]12, C12H20N4O2

Rotational constants (GHz): 0.649, 0.295, 0.233

38
C12H20N4O2
C 3.075 -0.393 2.651
N 4.351 -0.492 2.181
N 4.467 -1.338 1.277
O 3.101 -1.923 1.071
C 2.327 -1.304 1.943
N 1.020 -1.659 2.033
C 0.381 -2.289 0.883
C 0.135 -1.357 -0.301
C -0.298 -2.176 -1.519
C -0.651 -1.289 -2.699
N -1.668 -0.322 -2.296
C -1.162 0.563 -1.250
C -2.117 1.722 -0.990
C -1.394 2.965 -0.476
C -0.778 2.822 0.911
C 0.086 1.588 1.102
O -0.716 0.414 1.186
C -0.945 -0.314 -0.018
H 2.797 0.275 3.443
H 0.446 -0.936 2.440
H 1.007 -3.122 0.569
H -0.568 -2.703 1.227
H 1.074 -0.843 -0.537
H -1.175 -2.773 -1.252
H 0.500 -2.867 -1.799
H -1.047 -1.889 -3.518
H 0.264 -0.792 -3.058
H -1.944 0.236 -3.094
H -0.188 0.983 -1.555
H -2.899 1.409 -0.295
H -2.614 1.974 -1.931
H -0.609 3.224 -1.193
H -2.089 3.807 -0.465
H -1.567 2.779 1.665
H -0.174 3.706 1.129
H 0.844 1.495 0.319
H 0.616 1.657 2.054
H -1.888 -0.839 0.160

### c1nnoc1NC[C@H]1CCN[C@H]2CCCCO[C@@H]12, C12H20N4O2

Rotational constants (GHz): 0.825, 0.233, 0.198

38
C12H20N4O2
C 1.301 -0.150 4.500
N 0.695 -0.026 5.720
N -0.540 -0.162 5.654
O -0.865 -0.418 4.223
C 0.299 -0.400 3.595
N 0.319 -0.640 2.267
C 1.523 -0.320 1.522
C 1.357 -0.588 0.032
C 0.985 -2.037 -0.282
C 0.871 -2.241 -1.791
N -0.015 -1.285 -2.450
C 0.377 0.092 -2.166
C -0.460 1.069 -2.985
C -1.882 1.336 -2.492
C -1.902 2.129 -1.187
C -1.756 1.256 0.052
O -0.933 0.110 -0.132
C 0.375 0.364 -0.653
H 2.362 -0.065 4.371
H -0.544 -0.497 1.765
H 1.810 0.728 1.675
H 2.338 -0.939 1.904
H 2.335 -0.383 -0.417
H 1.737 -2.709 0.136
H 0.034 -2.282 0.192
H 0.519 -3.247 -2.015
H 1.859 -2.136 -2.249
H -0.959 -1.422 -2.104
H 1.414 0.192 -2.506
H 0.064 2.028 -3.024
H -0.490 0.678 -4.002
H -2.400 1.908 -3.263
H -2.438 0.402 -2.376
H -2.838 2.681 -1.085
H -1.108 2.879 -1.220
H -2.724 0.845 0.335
H -1.381 1.848 0.895
H 0.662 1.401 -0.440

### c1nnoc1NC[C@H]1CCN[C@@H]2CCCCO[C@H]12, C12H20N4O2

Rotational constants (GHz): 0.718, 0.232, 0.185

38
C12H20N4O2
C 1.264 -3.209 3.322
N 1.895 -3.308 4.531
N 2.487 -2.258 4.845
O 2.263 -1.295 3.737
C 1.522 -1.944 2.854
N 1.200 -1.313 1.702
C 0.151 -1.886 0.876
C 0.018 -1.169 -0.460
C -0.780 -2.051 -1.429
C -1.360 -1.222 -2.578
N -0.496 -0.068 -2.780
C -0.676 0.922 -1.717
C 0.409 1.987 -1.845
C 0.061 3.317 -1.179
C 0.140 3.305 0.341
C -0.644 2.178 0.981
O -0.047 0.921 0.681
C -0.677 0.181 -0.350
H 0.698 -4.015 2.899
H 1.181 -0.305 1.744
H 0.413 -2.929 0.685
H -0.816 -1.882 1.396
H 1.018 -1.006 -0.864
H -0.118 -2.825 -1.818
H -1.586 -2.554 -0.889
H -1.392 -1.807 -3.494
H -2.393 -0.923 -2.346
H -0.687 0.369 -3.671
H -1.654 1.419 -1.818
H 1.355 1.596 -1.465
H 0.551 2.162 -2.914
H 0.731 4.090 -1.558
H -0.949 3.607 -1.487
H 1.180 3.199 0.657
H -0.221 4.256 0.739
H -1.689 2.181 0.655
H -0.633 2.277 2.067
H -1.719 0.002 -0.049